# Computed isomers (isolated molecules, 298.15 K)

## C7H15NO2Si (±0.02 eV)

isomer                                   relative enthalpy (eV)
C[Si](C)(C)[C@@H]1CC[C@@H]1[N+](=O)[O-]  3.586
C=C[C@@H](OC(=O)C[SiH3])N(C)C            2.278
COC(=O)[C@@H]1N[C@H]1[Si](C)(C)C         1.196
CC(=O)O[C@@H]1N[C@@H]1[Si](C)(C)C        1.118
C[Si](C)(C)[C@@H]1C[N@@]1CC(=O)O         1.111
C[Si](C)(C)[C@@H]1N[C@H]1CC(=O)O         0.777
CC(=O)OCC(=N)[Si](C)(C)C                 0.558
CC(=O)O[C@@H]1C[N@@]1[Si](C)(C)C         0.475
COC(=O)C(=N)C[Si](C)(C)C                 0.406
C[Si](C)(C)[N@@]1C[C@@H]1CC(=O)O         0.171
CC(=O)OC(=N)C[Si](C)(C)C                 0.006
C[Si](C)(C)[C@@H]1C(=O)OC[C@H]1N         0.000

## C4H5F3O2 (±0.008 eV)

isomer                     relative enthalpy (eV)
CO[C@@H]1O[C@@H]1C(F)(F)F  0.106
CO[C@@H]1O[C@H]1C(F)(F)F   0.000

## C4H7NO2S (±0.008 eV)

isomer                   relative enthalpy (eV)
C[S@@](=O)C[C@@H](O)C#N  0.014
C[S@@](=O)C[C@H](O)C#N   0.000

## C17H34N4O2S (±0.04 eV)

isomer                                                             relative enthalpy (eV)
CN1NCCC[C@@](CN)(N(C)C)[C@H]1S(=O)(=O)[C@@H]1CCC[C@@H]2CC[C@@H]21  2.698
NS(=O)(=O)[C@@H]1CNC[C@H]2CCCCCC[C@]21CN[C@H]1CCCCN1               0.000

## C7H13FO (±0.008 eV)

isomer                   relative enthalpy (eV)
CC[C@@H]1C[C@H](F)CCO1   0.005
CC[C@@H]1C[C@@H](F)CCO1  0.000

## C10H16N2O3S2 (±0.012 eV)

isomer                                       relative enthalpy (eV)
N#C[C@@H]1CCC[C@@H]1NS(=O)(=O)[C@@H]1CCSCO1  0.020
N#C[C@@H]1CCC[C@H]1NS(=O)(=O)[C@@H]1CCSCO1   0.006
N#C[C@@H]1CCC[C@H]1NS(=O)(=O)[C@H]1CCSCO1    0.000
N#C[C@@H]1CCC[C@@H]1NS(=O)(=O)[C@H]1CCSCO1   0.000

## C20H16N2 (±0.014 eV)

isomer                                 relative enthalpy (eV)
N#Cc1cccc(Cc2ccccc2/C=C/c2cc[nH]c2)c1  0.016
N#Cc1cccc(Cc2ccccc2/C=C\c2cc[nH]c2)c1  0.000

## C6H11NO2S (±0.009 eV)

isomer                           relative enthalpy (eV)
CS[C@@H]1CCC[C@@H]1[N+](=O)[O-]  0.048
CS[C@@H]1CCC[C@H]1[N+](=O)[O-]   0.000